Heats of reaction, calculated (isolated molecules, 298.15 K, from a machine-learned potential, ±3 kJ/mol)

reaction	reaction enthalpy (kJ/mol)	ΔG (kJ/mol)
CC(C)CC(=O)N(C)CC=O + chlorine, ClCl → CC(C)CC(=O)N(C)C(Cl)C=O + hydrogen chloride, Cl	-121.1	-117.9
CC(C)CC(=O)N(C)CC=O + methanol, CO → COC(O)CN(C)C(=O)CC(C)C	-54.4	2.8